Computed reaction thermochemistry (isolated molecules, 298.15 K, from a machine-learned potential, ±2 kJ/mol)

reaction,type,reaction enthalpy (kJ/mol)
O=C(O)CC(=O)CO ⇌ CC(=O)CO + O=C=O,loss of carbon dioxide,-43
O=C(O)CC(=O)CO + ClCl ⇌ O=C(O)C(Cl)C(=O)CO + Cl,chlorination of a saturated carbon,-92
O=C(O)CC(=O)CO ⇌ O=CC(=O)CC(=O)O + [H][H],loss of hydrogen from the alcohol,97
O=C(O)CC(=O)CO + C ⇌ CC(=O)CO + CC(=O)O,exchange of groups with methane,-5